Computed oxime formation with NO by substituent (isolated molecules, 298.15 K, machine-learned potential, ±0.03 eV):

substituent,molecule,product,reaction enthalpy (eV)
dimethylamino,CC(=O)NCC(CC=O)N(C)C,CC(=O)NCC(CC=NO)N(C)C + O,-0.563
methyl,CC(=O)NCC(C)CC=O,CC(=O)NCC(C)CC=NO + O,-0.549
hydroxy,CC(=O)NCC(O)CC=O,CC(=O)NCC(O)CC=NO + O,-0.544
H,CC(=O)NCCCC=O,CC(=O)NCCCC=NO + O,-0.534
cyano,CC(=O)NCC(C#N)CC=O,CC(=O)NCC(C#N)CC=NO + O,-0.494